**Conformers (calculated, gas phase, atoms numbered as in the SMILES, hydrogens last, ±0.1 kcal/mol)**

**COC(=O)c1ccc2c(S(C)(=O)=O)c[nH]c2c1**

{"conformer": "1", "shape": "C1-O2-C3-O4 0°; O2-C3-C5-C6 1°; C8-C9-S10-C11 -77°", "energy_above_the_lowest_kcal_per_mol": 0.00}
{"conformer": "2", "shape": "C1-O2-C3-O4 0°; O2-C3-C5-C6 -179°; C8-C9-S10-C11 -76°", "energy_above_the_lowest_kcal_per_mol": 0.31}

**C=C/C=C\P**

{"conformer": "1", "shape": "C1-C2-C3-C4 178°; C3-C4-P5-H11 -149°", "energy_above_the_lowest_kcal_per_mol": 0.00}
{"conformer": "2", "shape": "C1-C2-C3-C4 -180°; C3-C4-P5-H11 -47°", "energy_above_the_lowest_kcal_per_mol": 1.23}
{"conformer": "3", "shape": "C1-C2-C3-C4 -35°; C3-C4-P5-H11 -38°", "energy_above_the_lowest_kcal_per_mol": 2.36}
{"conformer": "4", "shape": "C1-C2-C3-C4 -35°; C3-C4-P5-H11 92°", "energy_above_the_lowest_kcal_per_mol": 2.58}
{"conformer": "5", "shape": "C1-C2-C3-C4 -48°; C3-C4-P5-H11 5°", "energy_above_the_lowest_kcal_per_mol": 4.53}

**OCC[C@H]1CCO1**

{"conformer": "1", "shape": "H8-O1-C2-C3 -46°; O1-C2-C3-C4 72°; C2-C3-C4-C5 -162°; hydrogen bond O1-H···O7 1.99 Å", "energy_above_the_lowest_kcal_per_mol": 0.00}
{"conformer": "2", "shape": "H8-O1-C2-C3 51°; O1-C2-C3-C4 -72°; C2-C3-C4-C5 -61°; hydrogen bond O1-H···O7 1.97 Å", "energy_above_the_lowest_kcal_per_mol": 0.09}
{"conformer": "3", "shape": "H8-O1-C2-C3 170°; O1-C2-C3-C4 -67°; C2-C3-C4-C5 -169°", "energy_above_the_lowest_kcal_per_mol": 1.77}
{"conformer": "4", "shape": "H8-O1-C2-C3 82°; O1-C2-C3-C4 -57°; C2-C3-C4-C5 -158°", "energy_above_the_lowest_kcal_per_mol": 1.83}
{"conformer": "5", "shape": "H8-O1-C2-C3 -175°; O1-C2-C3-C4 -180°; C2-C3-C4-C5 -168°", "energy_above_the_lowest_kcal_per_mol": 2.35}